# Geometry and vibrations, computed (isolated molecules, Å, at the energy minimum)

## CCO[C@@H]1[C@@H]([C@H](C)c2ccc3onnc3c2)CNC[C@@H]1C(=O)OC, C17H23N3O4

47
CCO[C@@H]1[C@@H]([C@H](C)c2ccc3onnc3c2)CNC[C@@H]1C(=O)OC C17H23N3O4
C -3.184 -1.627 -0.510
C -2.634 -0.309 -0.998
O -1.356 -0.130 -0.410
C -0.664 1.021 -0.860
C 0.812 0.874 -0.509
C 1.544 -0.317 -1.192
C 0.849 -0.874 -2.438
C 1.899 -1.434 -0.233
C 0.904 -2.059 0.558
C 1.176 -3.099 1.430
C 2.505 -3.513 1.495
O 3.059 -4.477 2.237
N 4.479 -4.450 1.886
N 4.678 -3.560 1.039
C 3.489 -2.914 0.730
C 3.212 -1.866 -0.147
C 1.542 2.177 -0.880
N 0.988 3.385 -0.300
C -0.416 3.523 -0.629
C -1.278 2.304 -0.264
C -1.431 2.157 1.229
O -0.550 2.311 2.041
O -2.685 1.823 1.567
C -2.881 1.605 2.970
H -2.527 -2.447 -0.795
H -4.169 -1.807 -0.938
H -3.275 -1.616 0.575
H -3.302 0.508 -0.714
H -2.532 -0.306 -2.090
H -0.768 1.101 -1.950
H 0.879 0.753 0.575
H 2.503 0.084 -1.534
H -0.106 -1.331 -2.187
H 0.678 -0.090 -3.178
H 1.480 -1.633 -2.899
H -0.110 -1.693 0.476
H 0.405 -3.560 2.028
H 3.998 -1.410 -0.734
H 2.586 2.092 -0.577
H 1.535 2.288 -1.971
H 1.074 3.334 0.708
H -0.811 4.415 -0.142
H -0.499 3.681 -1.708
H -2.276 2.436 -0.684
H -2.677 2.516 3.526
H -2.220 0.817 3.322
H -3.920 1.314 3.077

Harmonic vibrations (cm^-1): 16, 31, 32, 43, 59, 76, 92, 99, 125, 138, 156, 165, 188, 199, 216, 230, 237, 252, 260, 277, 287, 295, 336, 347, 369, 392, 405, 433, 434, 470, 501, 542, 559, 583, 593, 621, 631, 656, 682, 751, 769, 775, 799, 822, 825, 836, 845, 849, 898, 903, 912, 922, 941, 956, 982, 989, 1001, 1002, 1024, 1048, 1058, 1075, 1097, 1128, 1136, 1148, 1149, 1161, 1164, 1182, 1184, 1190, 1195, 1214, 1234, 1248, 1255, 1261, 1286, 1302, 1310, 1317, 1322, 1341, 1345, 1352, 1361, 1375, 1387, 1397, 1404, 1407, 1420, 1433, 1446, 1459, 1480, 1485, 1486, 1493, 1495, 1496, 1505, 1507, 1508, 1509, 1524, 1524, 1530, 1641, 1664, 1778, 2980, 2993, 3001, 3012, 3028, 3036, 3046, 3050, 3053, 3066, 3078, 3085, 3095, 3108, 3127, 3129, 3130, 3149, 3180, 3197, 3205, 3221, 3523
Zero-point energy: 1033.2 kJ/mol
Entropy at 298.15 K (vibrations below 60 cm^-1 counted as 60): 658.2 J/(mol K)
Rotational constants (GHz): 0.382, 0.138, 0.129

## CCO[C@@H]1[C@H](C(C)(C)CC#N)[C@@H]2COCCC[C@@]12OC, C16H27NO3

47
CCO[C@@H]1[C@H](C(C)(C)CC#N)[C@@H]2COCCC[C@@]12OC C16H27NO3
C -3.960 1.433 -0.529
C -3.020 0.303 -0.866
O -1.930 0.350 0.044
C -0.972 -0.641 -0.200
C -0.028 -1.041 0.974
C 0.079 -0.164 2.234
C -1.225 -0.331 3.022
C 1.230 -0.686 3.097
C 0.289 1.333 1.930
C 0.382 2.129 3.155
N 0.454 2.749 4.130
C 1.099 -1.153 -0.109
C 2.552 -0.760 0.058
O 3.211 -0.553 -1.183
C 2.832 -1.359 -2.284
C 1.718 -0.732 -3.123
C 0.314 -0.817 -2.526
C 0.266 -0.315 -1.097
O 0.679 1.028 -0.955
C 0.016 1.972 -1.772
H -4.822 1.417 -1.194
H -3.458 2.394 -0.635
H -4.310 1.340 0.497
H -2.655 0.394 -1.895
H -3.521 -0.666 -0.778
H -1.463 -1.545 -0.582
H -0.287 -2.028 1.361
H -2.079 0.007 2.439
H -1.374 -1.380 3.281
H -1.185 0.240 3.950
H 1.101 -1.752 3.291
H 2.199 -0.541 2.622
H 1.247 -0.170 4.057
H 1.194 1.497 1.350
H -0.541 1.711 1.336
H 1.067 -2.186 -0.460
H 2.654 0.186 0.583
H 3.078 -1.530 0.634
H 2.572 -2.375 -1.969
H 3.726 -1.435 -2.902
H 1.717 -1.217 -4.102
H 1.994 0.312 -3.281
H -0.018 -1.859 -2.517
H -0.393 -0.276 -3.159
H 0.351 2.950 -1.438
H 0.285 1.853 -2.824
H -1.067 1.915 -1.666

Harmonic vibrations (cm^-1): 50, 55, 59, 86, 91, 98, 127, 139, 144, 148, 163, 190, 207, 215, 227, 242, 265, 267, 274, 278, 293, 302, 318, 356, 365, 380, 384, 394, 424, 438, 484, 512, 562, 595, 625, 653, 704, 744, 809, 821, 831, 839, 869, 898, 914, 924, 938, 952, 960, 961, 962, 997, 1029, 1049, 1060, 1063, 1090, 1104, 1118, 1135, 1153, 1156, 1161, 1170, 1178, 1188, 1194, 1210, 1216, 1230, 1236, 1252, 1262, 1275, 1293, 1299, 1306, 1310, 1330, 1334, 1354, 1372, 1381, 1389, 1395, 1398, 1404, 1405, 1414, 1426, 1426, 1452, 1466, 1473, 1477, 1491, 1492, 1495, 1500, 1506, 1509, 1511, 1513, 1515, 1516, 1524, 1537, 2290, 2988, 2995, 2998, 3007, 3021, 3027, 3028, 3034, 3036, 3037, 3043, 3049, 3061, 3067, 3085, 3090, 3092, 3097, 3106, 3110, 3122, 3128, 3129, 3134, 3135, 3135, 3143
Zero-point energy: 1091.4 kJ/mol
Entropy at 298.15 K (vibrations below 60 cm^-1 counted as 60): 624.8 J/(mol K)
Rotational constants (GHz): 0.422, 0.304, 0.224

## CCO[C@@H]1[C@@H](C(C)C)CNC[C@H]1[Si@@](C)(CNC)CNO, C14H33N3O2Si

53
CCO[C@@H]1[C@@H](C(C)C)CNC[C@H]1[Si@@](C)(CNC)CNO C14H33N3O2Si
C -0.416 3.463 -0.469
C -1.013 2.120 -0.121
O 0.010 1.326 0.453
C -0.419 0.064 0.960
C -0.408 0.073 2.492
C -1.278 1.178 3.109
C -2.779 0.943 2.953
C -0.935 1.396 4.580
C -0.758 -1.325 2.994
N 0.216 -2.286 2.492
C 0.157 -2.368 1.038
C 0.519 -1.017 0.419
Si 0.583 -1.113 -1.468
C -1.141 -1.345 -2.153
C 1.355 0.458 -2.189
N 1.933 0.290 -3.529
C 2.352 1.562 -4.102
C 1.656 -2.625 -1.869
N 2.293 -2.518 -3.186
O 1.259 -2.341 -4.172
H 0.415 3.342 -1.162
H -1.167 4.102 -0.931
H -0.044 3.953 0.429
H -1.844 2.243 0.580
H -1.411 1.629 -1.017
H -1.440 -0.139 0.607
H 0.629 0.270 2.782
H -1.016 2.099 2.582
H -3.063 0.733 1.921
H -3.111 0.105 3.566
H -3.333 1.824 3.276
H -1.491 2.244 4.981
H -1.193 0.524 5.184
H 0.128 1.595 4.711
H -0.739 -1.351 4.084
H -1.780 -1.579 2.673
H 0.029 -3.197 2.891
H 0.856 -3.138 0.710
H -0.847 -2.665 0.688
H 1.528 -0.760 0.765
H -1.824 -0.569 -1.803
H -1.118 -1.318 -3.242
H -1.552 -2.311 -1.858
H 0.544 1.188 -2.268
H 2.072 0.894 -1.479
H 2.736 -0.325 -3.445
H 3.012 2.130 -3.436
H 1.472 2.173 -4.303
H 2.869 1.389 -5.044
H 2.462 -2.696 -1.132
H 1.043 -3.532 -1.777
H 2.685 -3.416 -3.443
H 1.307 -1.378 -4.323

Harmonic vibrations (cm^-1): 30, 36, 56, 72, 77, 90, 92, 107, 128, 130, 138, 146, 149, 152, 178, 191, 201, 212, 224, 231, 241, 254, 257, 260, 270, 282, 316, 325, 332, 352, 398, 406, 417, 446, 492, 507, 520, 569, 571, 629, 700, 706, 726, 749, 762, 789, 814, 821, 831, 840, 878, 891, 898, 912, 924, 929, 933, 961, 973, 996, 999, 1015, 1045, 1052, 1070, 1090, 1116, 1120, 1128, 1136, 1140, 1142, 1163, 1172, 1174, 1181, 1188, 1208, 1213, 1221, 1230, 1274, 1278, 1284, 1288, 1291, 1302, 1305, 1320, 1345, 1351, 1367, 1373, 1381, 1400, 1407, 1409, 1424, 1427, 1428, 1440, 1453, 1458, 1462, 1466, 1468, 1482, 1490, 1494, 1496, 1499, 1504, 1505, 1509, 1511, 1515, 1518, 1522, 1539, 1562, 2914, 2935, 2968, 2970, 2977, 2980, 2990, 3006, 3028, 3029, 3030, 3032, 3036, 3044, 3045, 3046, 3049, 3074, 3077, 3083, 3101, 3106, 3107, 3107, 3110, 3118, 3126, 3126, 3129, 3481, 3500, 3520, 3521
Zero-point energy: 1251.5 kJ/mol
Entropy at 298.15 K (vibrations below 60 cm^-1 counted as 60): 695.6 J/(mol K)
Rotational constants (GHz): 0.474, 0.190, 0.151